Electron affinities of radicals (computed, gas phase, 298.15 K, ±0.03 eV):

| radical | anion | electron affinity (eV) |
| --- | --- | --- |
| [CH2]C(=O)ON1CCN(OC(C)=O)CC1 | [CH2-]C(=O)ON1CCN(OC(C)=O)CC1 | 1.992 |